Bond dissociation enthalpies (computed, isolated molecules, 298.15 K, some bonds left out, from a machine-learned potential, ±2 kJ/mol)

CC(C)CCCCCl:

bond: radicals formed; bond dissociation enthalpy (kJ/mol)
C-H: [CH2]C(C)CCCCCl + [H]; 426
C-H: CC(C)C[CH]CCCl + [H]; 413
C-H: CC(C)[CH]CCCCl + [H]; 413
C-H: CC(C)CC[CH]CCl + [H]; 410
C-H: CC(C)CCC[CH]Cl + [H]; 408
C-H: C[C](C)CCCCCl + [H]; 405
C-C: [CH2]C(C)C + [CH2]CCCl; 373
C-C: [CH2]CC(C)C + [CH2]CCl; 372
C-C: [CH2]CCC(C)C + [CH2]Cl; 371
C-C: [CH3] + C[CH]CCCCCl; 368
C-C: C[CH]C + [CH2]CCCCl; 364
C-Cl: [CH2]CCCC(C)C + [Cl]; 356

CSN1CCC(Br)CC1=O:

C-H: CSN1CC[C](Br)CC1=O + [H]; 410
C-H: CSN1C[CH]C(Br)CC1=O + [H]; 406
C-H: [CH2]SN1CCC(Br)CC1=O + [H]; 399
C-H: CSN1[CH]CC(Br)CC1=O + [H]; 387
C-H: CSN1CCC(Br)[CH]C1=O + [H]; 386
N-S: C[S] + O=C1CC(Br)CC[N]1; 298
C-Br: CSN1CC[CH]CC1=O + [Br]; 297
C-S: [CH3] + O=C1CC(Br)CCN1[S]; 278

O=C(O)CCCCCS:

O-H: [O]C(=O)CCCCCS + [H]; 456
C-O: O=[C]CCCCCS + [OH]; 456
C-H: O=C(O)C[CH]CCCS + [H]; 416
C-H: O=C(O)CC[CH]CCS + [H]; 409
C-H: O=C(O)CCC[CH]CS + [H]; 409
C-H: O=C(O)[CH]CCCCS + [H]; 394
C-H: O=C(O)CCCC[CH]S + [H]; 393
C-C: O=[C]O + [CH2]CCCCS; 389
C-C: [CH2]CC(=O)O + [CH2]CCS; 372
C-C: [CH2]CCC(=O)O + [CH2]CS; 369
S-H: O=C(O)CCCCC[S] + [H]; 363
C-C: [CH2]C(=O)O + [CH2]CCCS; 359
C-C: [CH2]CCCC(=O)O + [CH2]S; 347
C-S: [CH2]CCCCC(=O)O + [SH]; 312

CSc1cccc(OP(=O)(O)O)c1:

O-P: CSc1cccc(O[P](=O)O)c1 + [OH]; 518
O-H: CSc1cccc(OP([O])(=O)O)c1 + [H]; 486
C-H: CSc1cc[c]c(OP(=O)(O)O)c1 + [H]; 485
C-H: CSc1[c]c(OP(=O)(O)O)ccc1 + [H]; 478
C-H: CSc1[c]ccc(OP(=O)(O)O)c1 + [H]; 477
C-H: CSc1c[c]cc(OP(=O)(O)O)c1 + [H]; 472
C-O: CSc1c[c]ccc1 + [O]P(=O)(O)O; 448
C-H: [CH2]Sc1cccc(OP(=O)(O)O)c1 + [H]; 396
O-P: CSc1cccc([O])c1 + O=[P](O)O; 381
C-S: C[S] + O=P(O)(O)Oc1c[c]ccc1; 365
C-S: [CH3] + O=P(O)(O)Oc1cccc([S])c1; 287

C=CC(C)CCN(C)C:

C-H: [CH]=CC(C)CCN(C)C + [H]; 465
C-H: C=[C]C(C)CCN(C)C + [H]; 451
C-H: [CH2]C(C=C)CCN(C)C + [H]; 426
C-C: [CH]=C + C[CH]CCN(C)C; 416
C-H: C=CC(C)[CH]CN(C)C + [H]; 416
C-H: [CH2]N(C)CCC(C)C=C + [H]; 391
C-H: C=CC(C)C[CH]N(C)C + [H]; 386
C-H: C=C[C](C)CCN(C)C + [H]; 349
C-C: [CH2]C(C)C=C + [CH2]N(C)C; 342
C-N: [CH2]CC(C)C=C + C[N]C; 333
C-N: C=CC(C)CC[N]C + [CH3]; 326
C-C: C=C[CH]CCN(C)C + [CH3]; 315
C-C: C=C[CH]C + [CH2]CN(C)C; 309

CC(C)C(N)C(=O)OCC=O:

C-H: [CH2]C(C)C(N)C(=O)OCC=O + [H]; 427
N-H: CC(C)C([NH])C(=O)OCC=O + [H]; 424
C-O: CC(C)C(N)[C]=O + [O]CC=O; 416
C-H: C[C](C)C(N)C(=O)OCC=O + [H]; 405
C-H: CC(C)C(N)C(=O)O[CH]C=O + [H]; 376
C-H: CC(C)C(N)C(=O)OC[C]=O + [H]; 374
C-C: [CH3] + C[CH]C(N)C(=O)OCC=O; 372
C-C: CC(C)[CH]N + O=[C]OCC=O; 371
C-C: [CH2]OC(=O)C(N)C(C)C + [CH]=O; 338
C-N: CC(C)[CH]C(=O)OCC=O + [NH2]; 336
C-H: CC(C)[C](N)C(=O)OCC=O + [H]; 331
C-C: C[CH]C + N[CH]C(=O)OCC=O; 287